**Bond dissociation enthalpies of CN1CC(C#N)CC1=O, calculated (isolated molecules, 298.15 K, machine-learned potential, ±2 kJ/mol)**

| bond | radicals formed | bond dissociation enthalpy (kJ/mol) |
| --- | --- | --- |
| C-H | CN1C[C](C#N)CC1=O + [H] | 375.1 |
| C-H | CN1[CH]C(C#N)CC1=O + [H] | 389.7 |
| C-H | [CH2]N1CC(C#N)CC1=O + [H] | 392.5 |
| C-N | [CH3] + N#CC1C[N]C(=O)C1 | 396.2 |
| C-H | CN1CC(C#N)[CH]C1=O + [H] | 407.4 |
| C-C | CN1C[CH]CC1=O + [C]#N | 487.6 |